Reaction thermochemistry, calculated (gas phase, 298.15 K, ±3 kJ/mol)

| reaction | type | ΔH (kJ/mol) |
| --- | --- | --- |
| COC(C)=NC[SiH3] + methane (C) -> ethane (CC) + COC=NC[SiH3] | exchange of groups with methane | 32 |
| COC(CN)=NCF + chlorine (ClCl) -> COC(=NCF)C(N)Cl + hydrogen chloride (Cl) | chlorination of a saturated carbon | -134 |
| COCN=C(C)OC + chlorine (ClCl) -> COCN=C(C)OCCl + hydrogen chloride (Cl) | chlorination of a saturated carbon | -123 |
| C[Si](C)(C)C(O)CF + methane (C) -> CCF + C[Si](C)(C)CO | exchange of groups with methane | 26 |
| BrCC=CCC1CC1 + methane (C) -> bromomethane (CBr) + CC=CCC1CC1 | exchange of groups with methane | 17 |
| C#CCC=CCC(C)=O + hydrogen chloride (Cl) -> C#CCC(Cl)CCC(C)=O | addition of hydrogen chloride to the C=C bond | -73 |
| C#CCC=CCC(C)C + bromine (BrBr) -> C#CCC(Br)C(Br)CC(C)C | addition of bromine to the C=C bond | -122 |
| C#CCC=CCC=[N+]=[N-] + water (O) -> C#CCCC(O)CC=[N+]=[N-] | addition of water to the C=C bond | -51 |
| C#CCC=CCN(C)C + hydrogen bromide (Br) -> C#CCCC(Br)CN(C)C | addition of hydrogen bromide to the C=C bond | -73 |
| C#CCC=CC[N+](=O)[O-] + hydrogen bromide (Br) -> C#CCCC(Br)C[N+](=O)[O-] | addition of hydrogen bromide to the C=C bond | -72 |
| C=CCC=CCC#N + water (O) -> C=CCC=CCC(N)=O | addition of water to the C≡N bond | -75 |
| C=CCC=CCC(N)=O + water (O) -> C=CCC(O)CCC(N)=O | addition of water to the C=C bond | -53 |